# Tautomers, computed (gas phase, 298.15 K, ±1.7 kJ/mol)

tautomer A	tautomer B	ΔH (A to B) (kJ/mol)	ΔG (A to B) (kJ/mol)
C#CCC=CC(O)=CCl	C#CCC=CC(=O)CCl	-18.1	-20.3
C#CC=CCC(=O)CCl	C#CCC=CC(=O)CCl	5.5	3.4
C#CC=CCC(O)=CCl	C#CCC=CC(=O)CCl	-23.1	-24.5
C#CC=CC=C(O)CCl	C#CCC=CC(=O)CCl	-6.2	-8.3
C#CCC=CC(O)C=N	C#CCC=CC(=O)CN	-38.7	-43.5
C#CC=CCC(O)C=N	C#CCC=CC(=O)CN	-21.5	-27.2
C#CC=CC=C(O)CN	C#CCC=CC(=O)CN	-6.0	-10.7
C#CC=CCC(O)=CN	C#CCC=CC(=O)CN	-28.2	-31.0
C#CC=CC=C(O)CNC(C)=O	C#CCC=CC(=O)CNC(C)=O	-5.2	-10.4
C#CCC=CC(O)=CNC(C)=O	C#CCC=CC(=O)CNC(C)=O	-20.7	-26.3
C#CC=CCC(O)=CNC(=C)O	C#CCC=CC(=O)CNC(C)=O	-137.7	-141.4
C#CC=CCC(O)=CNC(C)=O	C#CCC=CC(=O)CNC(C)=O	-26.0	-31.3